Calculated conformers of CC(=O)c1noc(OC(F)(F)F)n1 (isolated molecules, atoms numbered as in the SMILES, hydrogens last, from a machine-learned potential, ±0.1 kcal/mol):

{"conformer": "1", "shape": "C1-C2-C4-N5 0°; O6-C7-O8-C9 -180°; C7-O8-C9-F10 -61°", "delta_e_kcal_per_mol": 0.00}
{"conformer": "2", "shape": "C1-C2-C4-N5 -179°; O6-C7-O8-C9 180°; C7-O8-C9-F10 -180°", "delta_e_kcal_per_mol": 1.02}
{"conformer": "3", "shape": "C1-C2-C4-N5 1°; O6-C7-O8-C9 -2°; C7-O8-C9-F10 -179°", "delta_e_kcal_per_mol": 1.89}
{"conformer": "4", "shape": "C1-C2-C4-N5 180°; O6-C7-O8-C9 0°; C7-O8-C9-F10 -61°", "delta_e_kcal_per_mol": 2.71}